**Computed enthalpies of isomers (gas phase, 298.15 K, from a machine-learned potential, ±0.9 kJ/mol)**

**C4H7NS2**

isomer: relative enthalpy (kJ/mol)
CS/N=C/C=C\S: 0
CS/N=C/C=C/S: 2
CS/N=C\C=C\S: 4
CS/N=C\C=C/S: 8

**C12H23NS**

CC(C)(C)[C@H]1NCS[C@H]2CCCC[C@@H]12: 0
CC(C)(C)[C@H]1NCS[C@H]2CCCC[C@H]12: 11
CC(C)(C)[C@H]1NCS[C@@H]2CCCC[C@@H]21: 14
CC(C)(C)[C@H]1NCS[C@@H]2CCCC[C@H]21: 27

**C4H7BF2O3**

OB(O)/C=C/[C@H](O)C(F)F: 0
OB(O)/C=C\[C@H](O)C(F)F: 1

**C9H17NO2S2**

C1CN[C@H](S[C@@H]2CCSCCO2)OC1: 0
C1CN[C@H](S[C@H]2CCSCCO2)OC1: 4

**C6H13NSi**

CC(C)/N=C/C=C/[SiH3]: 0
CC(C)/N=C/C=C\[SiH3]: 4
CC(C)/N=C\C=C\[SiH3]: 17
CC(C)/N=C\C=C/[SiH3]: 26

**C12H10Cl2**

Cl/C=C/C=C/C=C/c1ccc(Cl)cc1: 0
Cl/C=C/C=C\C=C\c1ccc(Cl)cc1: 6
Cl/C=C/C=C/C=C\c1ccc(Cl)cc1: 10
Cl/C=C/C=C\C=C/c1ccc(Cl)cc1: 16